Electron affinities of radicals (calculated, gas phase, 298.15 K, from a machine-learned potential, ±0.02 eV)

radical                                   anion                                      electron affinity (eV)
CN(CCC#N)C(=O)[CH]C1CC1                   CN(CCC#N)C(=O)[CH-]C1CC1                   1.749
CN(CCCO)C(=O)[CH]C(C)(C)C                 CN(CCCO)C(=O)[CH-]C(C)(C)C                 1.837
CN(C[CH]C#N)C(=O)CC1CC1                   CN(C[CH-]C#N)C(=O)CC1CC1                   2.026
CN(C[CH]C#N)C(=O)Cc1ccc([N+](=O)[O-])cc1  CN(C[CH-]C#N)C(=O)Cc1ccc([N+](=O)[O-])cc1  2.439
CN(CCC[O])C(=O)CC(C)(C)C                  CN(CCC[O-])C(=O)CC(C)(C)C                  2.510
CN(CCC#N)C(=O)[CH]c1ccc([N+](=O)[O-])cc1  CN(CCC#N)C(=O)[CH-]c1ccc([N+](=O)[O-])cc1  2.874